**Electron affinities of radicals, calculated (gas phase, 298.15 K, ±0.02 eV)**

radical,anion,electron affinity (eV)
CN(C)C(=O)CC[NH],CN(C)C(=O)CC[NH-],1.103
CN(C)C(=O)[CH]CN,CN(C)C(=O)[CH-]CN,1.681
CC(=O)[CH]CC(C)F,CC(=O)[CH-]CC(C)F,1.994
CC(=O)Oc1cccc([N]CC(C)C)c1,CC(=O)Oc1cccc([N-]CC(C)C)c1,2.010
[CH2]C(=O)CCC(C)F,[CH2-]C(=O)CCC(C)F,2.035
[CH2]C(=O)Oc1cccc(NCC(C)C)c1,[CH2-]C(=O)Oc1cccc(NCC(C)C)c1,2.130
CC(=O)[CH]CSCc1cccs1,CC(=O)[CH-]CSCc1cccs1,2.259
[CH2]C(=O)CCSCc1cccs1,[CH2-]C(=O)CCSCc1cccs1,2.346
[CH2]C(=O)c1c(CC)cccc1[N+](=O)[O-],[CH2-]C(=O)c1c(CC)cccc1[N+](=O)[O-],2.423
ClC1=Cc2ccccc2[N]1,Clc1cc2ccccc2[n-]1,2.768
[O]B(O)n1cccc1,[O-]B(O)n1cccc1,3.748